Geometry and vibrations, calculated (isolated molecules, Å, at the energy minimum):

CN(C)[C@](N)(OCc1ccccn1)c1ccccc1, C15H19N3O

Frequencies (harmonic, cm-1): 22, 32, 46, 61, 94, 101, 150, 167, 191, 236, 247, 257, 289, 310, 324, 353, 399, 409, 410, 418, 431, 450, 471, 501, 553, 584, 617, 626, 639, 653, 713, 716, 747, 770, 780, 825, 841, 870, 890, 915, 947, 981, 996, 1000, 1009, 1010, 1017, 1018, 1021, 1052, 1052, 1066, 1071, 1095, 1108, 1119, 1128, 1146, 1162, 1173, 1194, 1200, 1232, 1248, 1257, 1280, 1283, 1305, 1314, 1329, 1351, 1362, 1385, 1438, 1466, 1468, 1481, 1493, 1502, 1508, 1510, 1511, 1528, 1529, 1620, 1628, 1638, 1642, 1652, 2972, 2976, 3044, 3087, 3089, 3099, 3148, 3161, 3174, 3179, 3188, 3189, 3201, 3208, 3211, 3214, 3218, 3511, 3608
Zero-point energy: 201.7 kcal/mol
Entropy at 298.15 K (vibrations below 60 cm^-1 counted as 60): 553.7 J/(mol K)
Rotational constants (GHz): 0.695, 0.231, 0.203

38
CN(C)[C@](N)(OCc1ccccn1)c1ccccc1 C15H19N3O
H 1.1036 -0.7786 -3.0211
C -0.2016 -0.2395 -0.5868
C 2.6153 -2.8083 -0.3661
C 1.9081 -3.9872 -0.1558
H -2.3633 -1.0677 -1.8862
H -1.2300 -2.7043 -0.1050
H 0.2015 0.5100 -3.8363
C -1.5774 3.9046 2.4704
N -1.4225 -0.2592 0.1702
N -0.5751 0.0270 -1.9792
H -1.5407 3.7065 4.6069
H 0.9853 2.7588 -0.4598
H 0.1163 1.8294 4.5218
C -0.1533 -2.7364 -0.1830
N -1.1571 3.4948 1.2701
C -1.1571 3.3393 3.6666
H -1.2187 -0.3375 1.1569
C 0.5678 0.1678 -2.8698
H 1.2646 0.9042 -2.4812
H -2.2905 4.7189 2.4684
C -1.5097 -0.9398 -2.5427
C 1.9424 -1.5975 -0.4833
H -1.0437 -1.9198 -2.7118
C 0.2108 1.8636 2.3763
H 2.4327 -4.9275 -0.0625
H -1.9448 0.5924 0.0089
H -0.0370 -4.8571 0.1023
C 0.1836 2.0865 -0.1481
O 0.7172 0.7769 -0.1827
C 0.5504 -1.5495 -0.3895
H -1.8549 -0.5577 -3.5022
H 0.9211 1.0556 2.2787
H 2.4948 -0.6824 -0.6322
H -0.6352 2.2051 -0.8575
C 0.5223 -3.9470 -0.0639
H 3.6940 -2.8296 -0.4362
C -0.2407 2.2959 3.6144
C -0.2787 2.4892 1.2311

CC[C@H]1[C@H](OC)N[C@H](C(=O)NP(C)C)O[C@@]1(Br)C(F)(F)N(C)CBr, C13H24Br2F2N3O3P

Frequencies (harmonic, cm-1): 24, 25, 28, 44, 50, 57, 71, 84, 93, 98, 109, 123, 140, 145, 160, 163, 166, 178, 186, 192, 196, 203, 228, 235, 247, 258, 274, 284, 292, 309, 316, 329, 335, 347, 371, 376, 416, 429, 509, 529, 553, 563, 568, 582, 622, 635, 662, 690, 708, 718, 727, 774, 796, 802, 822, 837, 882, 886, 905, 922, 929, 950, 967, 975, 992, 1021, 1036, 1052, 1090, 1098, 1109, 1123, 1130, 1145, 1156, 1170, 1183, 1185, 1187, 1213, 1226, 1239, 1245, 1269, 1284, 1306, 1314, 1327, 1330, 1344, 1352, 1369, 1377, 1398, 1405, 1416, 1425, 1457, 1461, 1463, 1474, 1475, 1483, 1488, 1497, 1498, 1499, 1505, 1506, 1512, 1520, 1523, 1524, 1773, 3018, 3027, 3038, 3039, 3041, 3044, 3048, 3052, 3065, 3097, 3107, 3114, 3119, 3124, 3125, 3126, 3143, 3147, 3148, 3153, 3176, 3228, 3501, 3591
Zero-point energy: 240.9 kcal/mol
Entropy at 298.15 K (vibrations below 60 cm^-1 counted as 60): 771.2 J/(mol K)
Rotational constants (GHz): 0.158, 0.142, 0.093

48
CC[C@H]1[C@H](OC)N[C@H](C(=O)NP(C)C)O[C@@]1(Br)C(F)(F)N(C)CBr C13H24Br2F2N3O3P
Br 2.5960 -1.2207 -1.5845
C -0.6767 0.5696 0.0128
H 0.4735 -3.7439 -3.2563
H -0.5359 -3.8409 -0.3667
C -3.7638 -2.0058 -1.2402
H 1.8368 4.2953 -0.8991
N -1.7082 -0.0482 -0.7200
H -1.7869 4.8801 1.9723
H -1.7321 -1.8816 0.2361
H 2.1100 -0.0049 3.8118
H 1.0906 5.8823 -0.7134
C -0.2047 -4.1084 -2.4841
O 0.6537 0.2861 -0.5121
H -0.0420 -1.5762 -2.2538
H -1.2243 -3.9101 -2.8047
H 0.9269 -1.2948 3.5643
C 2.8752 0.3116 1.3995
H 1.1236 -3.6460 -0.8752
H 0.1471 4.5406 -1.4060
O -2.4171 -2.0458 -1.6871
H -1.7513 0.3436 -1.6560
C 1.3119 -1.5226 0.9660
N 1.7847 -0.4916 1.8243
C -1.2786 5.1476 1.0475
H -0.7095 0.2362 1.0523
H -4.0964 -0.9817 -1.0761
P 0.3886 4.4009 1.0332
C -1.5254 -1.4933 -0.7663
O -1.3881 2.6551 -0.9350
C 0.9037 4.8087 -0.6722
C -0.7479 2.0934 -0.0722
C -0.1153 -1.9070 -1.2143
H -4.3622 -2.4673 -2.0193
F 0.1490 -1.9819 1.5219
H 0.5038 2.0887 1.4936
F 2.1291 -2.6063 0.9635
H 2.6663 -1.6308 3.3881
H -0.0680 -5.1858 -2.4015
N 0.0022 2.7142 0.8825
H -1.1566 6.2311 1.0304
H -3.8751 -2.5728 -0.3125
H -1.8731 4.8324 0.1931
C 0.9726 -1.0720 -0.4995
H 2.9646 1.1690 2.0575
C 1.8773 -0.8945 3.2314
C 0.0953 -3.4264 -1.1555
Br 4.6713 -0.5385 1.5343
H 2.7853 0.6133 0.3670

CC[C@H]1[C@@H](OC)N[C@H](C(=O)NP(C)C)O[C@]1(Br)C(F)(F)N(C)CBr, C13H24Br2F2N3O3P

Frequencies (harmonic, cm-1): 25, 33, 39, 48, 51, 60, 66, 72, 77, 94, 121, 125, 133, 139, 148, 152, 170, 182, 189, 190, 204, 207, 230, 246, 256, 263, 284, 297, 302, 316, 321, 327, 335, 346, 362, 389, 419, 455, 496, 522, 540, 573, 576, 616, 629, 668, 675, 687, 696, 707, 727, 752, 771, 799, 820, 836, 851, 882, 907, 910, 927, 942, 971, 980, 1004, 1016, 1048, 1062, 1098, 1104, 1124, 1129, 1135, 1144, 1152, 1160, 1184, 1187, 1199, 1205, 1216, 1234, 1257, 1258, 1308, 1312, 1325, 1339, 1347, 1358, 1375, 1382, 1396, 1404, 1405, 1412, 1427, 1457, 1463, 1467, 1470, 1477, 1480, 1489, 1496, 1498, 1500, 1502, 1505, 1511, 1513, 1521, 1523, 1742, 2977, 2996, 3005, 3036, 3038, 3038, 3048, 3053, 3058, 3074, 3105, 3110, 3119, 3123, 3124, 3126, 3143, 3146, 3147, 3159, 3188, 3220, 3532, 3566
Zero-point energy: 241.0 kcal/mol
Entropy at 298.15 K (vibrations below 60 cm^-1 counted as 60): 770.8 J/(mol K)
Rotational constants (GHz): 0.202, 0.142, 0.107

48
CC[C@H]1[C@@H](OC)N[C@H](C(=O)NP(C)C)O[C@]1(Br)C(F)(F)N(C)CBr C13H24Br2F2N3O3P
H 0.5372 -0.8803 -5.1022
H 2.5564 -0.9458 0.1695
H 2.2570 -3.2069 0.2150
C 1.3257 -0.1376 -4.9899
F -2.8429 0.8278 2.4066
O -0.3263 0.4156 0.0341
H 2.9803 1.6715 -3.4188
H -4.1703 2.3993 -0.4230
N 0.3916 0.6955 -2.5282
N 1.7097 -0.5635 0.5677
C -3.5285 1.5723 -0.1424
H 2.5953 -3.4086 1.9507
H 2.0174 -1.2548 2.4872
H -1.4332 -2.7269 3.1961
C 1.2114 -1.2326 1.7442
F -1.0665 2.0654 2.3363
H 1.3844 -4.4338 1.1490
C 0.6806 -0.4796 -0.4207
C -1.8425 1.2353 1.5962
C -1.6177 3.0601 -0.0888
O 2.4064 -0.2734 -2.0301
H 0.5651 0.5829 2.4696
N -2.4061 2.0211 0.5546
H 1.9936 3.1462 -3.2575
H -1.1350 2.6953 -0.9950
H -0.8650 3.4316 0.5948
H 2.1732 -0.5717 -4.4646
H -0.5406 0.8066 -2.1502
Br -3.1582 0.7693 -1.9695
C 0.0686 -0.3729 2.2968
H -4.0604 0.7946 0.3871
H -1.2146 -2.3888 4.9140
H 0.1575 -2.8735 3.9207
C -0.9539 0.0019 1.2027
H 1.6347 0.1789 -5.9868
H 0.2360 -0.4682 4.4024
H -2.2879 3.8776 -0.3523
H -1.3967 -0.2438 3.8585
P 0.6550 1.3276 -4.1249
C 2.2000 2.2746 -3.8768
O 0.7611 -2.5501 1.5089
Br -2.1927 -1.4934 0.7890
C -0.7605 -2.2914 3.9278
C -0.4896 -0.8127 3.6618
H 0.1877 -1.4440 -0.6118
H 2.5339 2.6261 -4.8536
C 1.8117 -3.4364 1.1866
C 1.2574 0.0136 -1.7410

CP(C)N(C(=O)NC1CCCCC1)c1cc[nH]c1, C13H22N3OP

Frequencies (harmonic, cm-1): 22, 28, 38, 53, 55, 82, 100, 112, 145, 207, 214, 225, 229, 234, 252, 260, 316, 343, 352, 375, 427, 440, 443, 458, 465, 469, 485, 578, 642, 667, 702, 704, 722, 743, 776, 788, 800, 821, 834, 856, 859, 875, 884, 898, 907, 914, 924, 946, 973, 991, 1019, 1051, 1070, 1082, 1088, 1090, 1098, 1128, 1159, 1169, 1184, 1221, 1247, 1270, 1286, 1290, 1299, 1312, 1326, 1335, 1347, 1357, 1373, 1385, 1388, 1391, 1414, 1415, 1457, 1467, 1469, 1476, 1483, 1487, 1491, 1494, 1498, 1511, 1531, 1546, 1611, 1742, 3004, 3011, 3016, 3024, 3025, 3029, 3029, 3053, 3075, 3076, 3078, 3082, 3094, 3119, 3120, 3129, 3130, 3254, 3271, 3277, 3590, 3696
Zero-point energy: 215.7 kcal/mol
Entropy at 298.15 K (vibrations below 60 cm^-1 counted as 60): 592.2 J/(mol K)
Rotational constants (GHz): 0.723, 0.193, 0.172

40
CP(C)N(C(=O)NC1CCCCC1)c1cc[nH]c1 C13H22N3OP
H -0.5932 -3.4773 2.4718
C -0.3123 -0.7638 4.8476
C -0.2829 2.8453 -4.0453
H -1.3627 1.8525 -1.0647
H -0.0751 -0.7748 -1.2070
C -1.2154 0.7904 -2.9243
N -0.3545 0.0881 -0.7694
H 1.3842 1.4775 -2.2995
H 2.1530 -4.0692 0.8601
H -1.8562 -1.0977 3.3312
C -1.5209 1.9813 -3.8275
N 0.2017 -0.9421 1.2642
N 1.0366 -0.5578 4.7299
H 1.0078 2.4213 -0.8558
C 0.2642 -0.8268 2.6775
O -0.3879 1.2695 1.1615
H -0.5930 -4.5654 1.0639
H -2.3041 2.5875 -3.3632
H 0.4681 2.2640 -4.5892
H -1.9156 1.6323 -4.7826
C -0.1925 0.2219 0.5747
C 1.4009 -0.5924 3.4128
C -0.8236 -0.9367 3.5869
C -0.7464 -3.5375 1.3942
H 1.9544 -3.0377 2.2952
H -1.7704 -3.2515 1.1583
H -0.5297 3.7067 -4.6676
C 0.3051 3.2980 -2.7132
H -0.4149 3.9439 -2.2020
H -2.1158 0.2022 -2.7409
H 1.2040 3.8943 -2.8745
H 2.8047 -2.4268 0.8563
P 0.4135 -2.4618 0.4784
C 0.6202 2.1009 -1.8227
H 1.6629 -0.3955 5.4942
C -0.6255 1.2478 -1.5976
H -0.4938 0.1335 -3.4236
H -0.7923 -0.7665 5.8091
C 1.9822 -3.0491 1.2058
H 2.4154 -0.4283 3.0971

O/C(=C\[C@H]1CO1)C[C@@H]1CO1, C7H10O3

Frequencies (harmonic, cm-1): 42, 63, 68, 103, 212, 246, 283, 365, 416, 448, 466, 625, 727, 751, 778, 787, 839, 868, 879, 902, 920, 965, 1003, 1072, 1086, 1106, 1120, 1157, 1164, 1180, 1183, 1193, 1230, 1280, 1289, 1335, 1386, 1428, 1448, 1455, 1480, 1524, 1537, 1736, 3056, 3110, 3118, 3120, 3131, 3140, 3202, 3215, 3221, 3601
Zero-point energy: 103.0 kcal/mol
Entropy at 298.15 K (vibrations below 60 cm^-1 counted as 60): 414.0 J/(mol K)
Rotational constants (GHz): 3.843, 0.610, 0.582

20
O/C(=C\[C@H]1CO1)C[C@@H]1CO1 C7H10O3
H 2.3662 -2.2589 0.9063
C -2.5772 1.6183 0.8227
C -1.4176 2.1742 0.1154
O -1.4235 2.0565 1.5561
H 1.1437 -3.5941 0.5850
C 0.3884 0.4451 -0.0768
H -2.7220 0.5461 0.8094
O 0.4886 0.1976 1.2521
C 1.0105 -1.8582 -0.7691
H -1.5008 3.2023 -0.2180
H 1.3069 -0.0843 -1.9176
O 2.0581 -2.7530 -1.1426
H 0.0318 -2.1496 -1.1366
C -0.4581 1.3296 -0.6262
H -3.4571 2.2269 0.9805
H 2.3512 -0.2411 -0.5016
C 1.6485 -2.7055 0.2305
H -0.1439 0.7825 1.7024
C 1.3366 -0.3925 -0.8734
H -0.4305 1.4581 -1.6984

O=CCNC(=O)[C@H](Br)CCc1ccccc1, C12H14BrNO2

Frequencies (harmonic, cm-1): 15, 22, 26, 53, 72, 87, 96, 114, 133, 174, 264, 278, 287, 307, 348, 373, 410, 426, 491, 500, 576, 606, 629, 658, 711, 714, 761, 769, 794, 802, 852, 860, 881, 913, 926, 975, 987, 1004, 1019, 1037, 1050, 1081, 1102, 1109, 1151, 1171, 1188, 1198, 1212, 1238, 1269, 1273, 1308, 1324, 1340, 1344, 1367, 1383, 1400, 1407, 1444, 1475, 1488, 1507, 1533, 1567, 1633, 1654, 1730, 1797, 2940, 3043, 3053, 3056, 3089, 3106, 3109, 3124, 3168, 3169, 3184, 3195, 3206, 3629
Zero-point energy: 151.2 kcal/mol
Entropy at 298.15 K (vibrations below 60 cm^-1 counted as 60): 548.1 J/(mol K)
Rotational constants (GHz): 0.524, 0.245, 0.188

30
O=CCNC(=O)[C@H](Br)CCc1ccccc1 C12H14BrNO2
H 1.6798 4.6931 0.4310
O 2.4992 1.7577 0.0526
H 0.7145 -1.3648 -1.6356
H -2.4645 -0.3189 0.3801
O -0.4021 2.3285 -1.5926
C 0.1516 -4.5087 -0.4957
C -0.3863 -4.1935 0.7464
C -1.7436 1.6931 0.2332
C -0.3207 -0.3896 0.6629
H 0.2659 -5.5416 -0.7925
C 0.4014 -2.1591 -0.9694
C -1.5751 0.1959 0.0164
H 1.1134 4.2504 -1.1768
N 0.1807 3.2542 0.3809
C 2.5096 2.8933 -0.3442
H 0.5537 0.1860 0.3515
C -0.5293 -2.8625 1.1270
H -2.6500 2.0459 -0.2510
H -0.3942 -0.3052 1.7478
C -0.5854 2.4580 -0.3937
C -0.1377 -1.8313 0.2757
H -1.5269 0.0520 -1.0648
Br -2.0382 2.0905 2.1305
H 3.3932 3.3140 -0.8553
H -0.9430 -2.6208 2.0980
H 0.9705 -3.7240 -2.3192
H -0.6912 -4.9818 1.4204
H 0.0572 3.2188 1.3777
C 0.5462 -3.4865 -1.3536
C 1.3515 3.8566 -0.1877